Bonds broken and formed, computed (gas phase, 298.15 K, bond dissociation enthalpies in kJ/mol, from a machine-learned potential, ±2 kJ/mol):

CC(=O)C(C=O)C=CN(C)C + O (water) → CN(C)C=CC(O)C=O + CC=O (acetaldehyde)
Broken: C-C in CC(=O)C(C=O)C=CN(C)C 234, O-H in O (water) 496
Formed: C-O in CN(C)C=CC(O)C=O 299, C-H in CC=O (acetaldehyde) 373
ΔH = 730 - 672 = 58 kJ/mol

CC(=O)Oc1cnccc1C(C)=O + OO (hydrogen peroxide) → CO (methanol) + CC(=O)Oc1cnccc1C(=O)O
Broken: C-C in CC(=O)Oc1cnccc1C(C)=O 358, O-O in OO (hydrogen peroxide) 210
Formed: C-O in CO (methanol) 384, C-O in CC(=O)Oc1cnccc1C(=O)O 458
ΔH = 568 - 842 = -274 kJ/mol